**Conformers, computed (gas phase, atoms numbered as in the SMILES, hydrogens last, ±0.1 kcal/mol)**

**C=Cc1cncc(C(F)(F)F)c1**

conformer,shape,ΔE (kcal/mol)
1,C1-C2-C3-C4 -177°; C6-C7-C8-F9 158°,0.00
2,C1-C2-C3-C4 18°; C6-C7-C8-F9 156°,0.41

**CCO[C@@H]1CCCc2c[nH]c(C#Cc3ncc(O)cc3O)c21**

conformer,shape,ΔE (kcal/mol)
1,C1-C2-O3-C4 166°; C2-O3-C4-C5 64°; C16-C17-O18-H38 0°; C19-C20-O21-H40 -173°; hydrogen bond O21-H···O3 1.95 Å,0.00
2,C1-C2-O3-C4 172°; C2-O3-C4-C5 -76°; C16-C17-O18-H38 -179°; C19-C20-O21-H40 -179°,1.62
3,C1-C2-O3-C4 77°; C2-O3-C4-C5 54°; C16-C17-O18-H38 -180°; C19-C20-O21-H40 178°; hydrogen bond O21-H···O3 1.91 Å,2.40
4,C1-C2-O3-C4 173°; C2-O3-C4-C5 -173°; C16-C17-O18-H38 180°; C19-C20-O21-H40 180°,2.80
5,C1-C2-O3-C4 75°; C2-O3-C4-C5 -175°; C16-C17-O18-H38 -180°; C19-C20-O21-H40 177°,3.36

**C#CCC(=O)CCC(=O)c1ccccc1**

conformer,shape,ΔE (kcal/mol)
1,C2-C3-C4-O5 -134°; C3-C4-C6-C7 146°; C4-C6-C7-C8 -65°; C6-C7-C8-O9 0°; C7-C8-C10-C11 0°,0.00
2,C2-C3-C4-O5 -9°; C3-C4-C6-C7 144°; C4-C6-C7-C8 -67°; C6-C7-C8-O9 0°; C7-C8-C10-C11 178°,1.22
3,C2-C3-C4-O5 125°; C3-C4-C6-C7 177°; C4-C6-C7-C8 175°; C6-C7-C8-O9 0°; C7-C8-C10-C11 179°,1.74

**C1CS[C@@H]2O[C@@H]3OCC[C@@H]3[C@H]2C1**

conformer,shape,ΔE (kcal/mol)
1,O5 on C4 equatorial; C10 on C11 equatorial,0.00
2,differs in other angles,4.07